Electron affinities of radicals, calculated (isolated molecules, 298.15 K, from a machine-learned potential, ±0.5 kcal/mol)

| radical | anion | electron affinity (kcal/mol) |
| --- | --- | --- |
| COCCc1cccc([NH])c1 | COCCc1cccc([NH-])c1 | 39.0 |